## Calculated tautomeric equilibria (gas phase, 298.15 K, ±2 kJ/mol)

tautomer A: tautomer B | ΔH (A to B) (kJ/mol) | ΔG (A to B) (kJ/mol)
N=C(O)CN=C1C=CC=C(O)C1: NC(=O)CNc1cccc(O)c1 | -147 | -145
NC(O)=CNC1=CC=CC(=O)C1: NC(=O)CNc1cccc(O)c1 | -148 | -145
NC(O)C=NC1=CC=CC(=O)C1: NC(=O)CNc1cccc(O)c1 | -162 | -158
NC(=O)C=NC1=CCC=C(O)C1: NC(=O)CNc1cccc(O)c1 | -106 | -103
NC(O)=CNC1=CC(=S)CC=C1: NC(=O)CNc1cccc(S)c1 | -167 | -167
NC(O)=CNC1=CC=CC(=S)C1: NC(=O)CNc1cccc(S)c1 | -175 | -175
N=C(O)CNC1=CC=CC(=S)C1: NC(=O)CNc1cccc(S)c1 | -138 | -138
N=C(O)C=NC1=CCC=C(S)C1: NC(=O)CNc1cccc(S)c1 | -155 | -156
NC(O)=CNc1cccc([N+](=O)[O-])c1: NC(=O)CNc1cccc([N+](=O)[O-])c1 | -83 | -83
NC(O)C=Nc1cccc([N+](=O)[O-])c1: NC(=O)CNc1cccc([N+](=O)[O-])c1 | -93 | -93
N=C(O)CNc1cccc([N+](=O)[O-])c1: NC(=O)CNc1cccc([N+](=O)[O-])c1 | -51 | -51
N=C(O)c1cccc(NCC(F)(F)F)c1: NC(=O)c1cccc(NCC(F)(F)F)c1 | -49 | -50